Geometry and vibrations, computed (gas phase, Å, at the energy minimum):

CO[SiH2]C1CCC1, C5H12OSi

Harmonic vibrations (cm^-1): 58, 68, 81, 102, 170, 188, 228, 418, 518, 622, 697, 735, 783, 789, 861, 907, 939, 947, 955, 990, 1017, 1019, 1094, 1137, 1191, 1206, 1221, 1235, 1250, 1265, 1270, 1282, 1310, 1486, 1489, 1491, 1514, 1516, 1517, 2204, 2213, 3013, 3045, 3060, 3061, 3064, 3076, 3110, 3120, 3125, 3131
Zero-point energy: 423.4 kJ/mol
Entropy at 298.15 K (vibrations below 60 cm^-1 counted as 60): 399.4 J/(mol K)
Rotational constants (GHz): 4.523, 1.184, 1.121

19
CO[SiH2]C1CCC1 C5H12OSi
H -0.3498 2.5619 -0.2141
H -0.3706 -1.7373 0.4308
O -1.0110 0.3699 -1.3473
H 1.6754 -0.2553 -0.6919
Si -0.8179 1.1824 0.0653
H 2.6315 0.4903 0.6046
C 0.4183 0.2206 1.0492
C 1.7028 -1.5193 1.0935
C -1.8979 0.8290 -2.3498
C 1.7795 -0.1499 0.3876
H 2.2094 -1.4883 2.0574
H -1.8579 0.1323 -3.1830
H -2.1225 1.2841 0.7637
H -2.9237 0.8735 -1.9780
H -0.2742 -1.6139 2.1992
C 0.1847 -1.3051 1.2627
H 2.0354 -2.3968 0.5428
H 0.5987 0.7018 2.0138
H -1.6102 1.8202 -2.7065

CS[C@@H](N)C(=O)NCc1cccs1, C8H12N2OS2

Harmonic vibrations (cm^-1): 29, 34, 47, 82, 107, 149, 168, 181, 208, 245, 270, 331, 342, 377, 435, 479, 514, 546, 570, 628, 643, 697, 714, 725, 750, 761, 774, 853, 860, 870, 874, 923, 982, 1000, 1007, 1061, 1067, 1098, 1136, 1181, 1205, 1242, 1261, 1282, 1316, 1350, 1369, 1381, 1398, 1472, 1475, 1478, 1494, 1554, 1577, 1619, 1742, 3005, 3040, 3081, 3133, 3139, 3157, 3215, 3228, 3256, 3509, 3563, 3624
Zero-point energy: 519.7 kJ/mol
Entropy at 298.15 K (vibrations below 60 cm^-1 counted as 60): 494.9 J/(mol K)
Rotational constants (GHz): 1.046, 0.403, 0.369

25
CS[C@@H](N)C(=O)NCc1cccs1 C8H12N2OS2
C 1.0815 0.8904 1.8565
H -2.0256 1.9176 -1.8979
H 3.0345 -0.2264 -0.6979
S -1.5075 -1.5949 -1.7762
C 0.7960 0.2836 3.1106
H 1.1955 -1.6818 4.0184
C -1.8770 -1.3110 -0.0353
H -0.8564 0.0331 -3.3111
H -2.6261 -0.5268 0.0378
C 1.2611 -0.9983 3.1893
H -2.2744 -2.2418 0.3606
H 0.2736 0.7750 3.9164
N -2.3325 0.9699 -2.0801
H -2.9443 0.9454 -2.8806
N 1.0693 -0.0732 -1.3346
C -1.1803 0.1288 -2.2687
C 1.7645 0.0609 1.0098
C 2.1324 0.3155 -0.4211
C -0.0032 0.7369 -1.4936
O -0.0397 1.8909 -1.0996
H -0.9810 -1.0344 0.5199
H 2.3121 1.3785 -0.5615
H 0.8942 -1.0572 -1.4777
H 0.7822 1.8875 1.5712
S 2.0510 -1.4681 1.7452